**Bond dissociation enthalpy by substituent (computed, isolated molecules, 298.15 K, from a machine-learned potential, ±0.02 eV)**

substituent: molecule, product, bond dissociation enthalpy (eV)
dimethylphosphino: CP(C)C(N)(O)CCCl, CP(C)C(N)(O)[CH]CCl + [H], 4.161
2-oxopropyl: CC(=O)CC(N)(O)CCCl, CC(=O)CC(N)(O)[CH]CCl + [H], 4.257
difluoromethyl: NC(O)(CCCl)C(F)F, NC(O)([CH]CCl)C(F)F + [H], 4.291
trifluoromethoxy: NC(O)(CCCl)OC(F)(F)F, NC(O)([CH]CCl)OC(F)(F)F + [H], 4.295
4-pyridyl: NC(O)(CCCl)c1ccncc1, NC(O)([CH]CCl)c1ccncc1 + [H], 4.313
H: NC(O)CCCl, NC(O)[CH]CCl + [H], 4.337
4-methoxyphenyl: COc1ccc(C(N)(O)CCCl)cc1, COc1ccc(C(N)(O)[CH]CCl)cc1 + [H], 4.376

phenyl: CS(=O)(=O)COC(=O)NCc1ccccc1, CS(=O)(=O)COC(=O)[N]Cc1ccccc1 + [H], 4.667
isopropyl: CC(C)CNC(=O)OCS(C)(=O)=O, CC(C)C[N]C(=O)OCS(C)(=O)=O + [H], 4.697
H: CNC(=O)OCS(C)(=O)=O, C[N]C(=O)OCS(C)(=O)=O + [H], 4.710
hydroxy: CS(=O)(=O)COC(=O)NCO, CS(=O)(=O)COC(=O)[N]CO + [H], 4.713
vinyl: C=CCNC(=O)OCS(C)(=O)=O, C=CC[N]C(=O)OCS(C)(=O)=O + [H], 4.723
mercapto: CS(=O)(=O)COC(=O)NCS, CS(=O)(=O)COC(=O)[N]CS + [H], 4.729
cyclopropyl: CS(=O)(=O)COC(=O)NCC1CC1, CS(=O)(=O)COC(=O)[N]CC1CC1 + [H], 4.732
methylthio: CSCNC(=O)OCS(C)(=O)=O, CSC[N]C(=O)OCS(C)(=O)=O + [H], 4.733
ethynyl: C#CCNC(=O)OCS(C)(=O)=O, C#CC[N]C(=O)OCS(C)(=O)=O + [H], 4.745
cyano: CS(=O)(=O)COC(=O)NCC#N, CS(=O)(=O)COC(=O)[N]CC#N + [H], 4.760
trifluoromethyl: CS(=O)(=O)COC(=O)NCC(F)(F)F, CS(=O)(=O)COC(=O)[N]CC(F)(F)F + [H], 4.788
acetyl: CC(=O)CNC(=O)OCS(C)(=O)=O, CC(=O)C[N]C(=O)OCS(C)(=O)=O + [H], 4.788
carbamoyl: CS(=O)(=O)COC(=O)NCC(N)=O, CS(=O)(=O)COC(=O)[N]CC(N)=O + [H], 4.794
formyl: CS(=O)(=O)COC(=O)NCC=O, CS(=O)(=O)COC(=O)[N]CC=O + [H], 4.802
benzyl: CS(=O)(=O)COC(=O)NCCc1ccccc1, CS(=O)(=O)COC(=O)[N]CCc1ccccc1 + [H], 4.809
methylsulfonyl: CS(=O)(=O)CNC(=O)OCS(C)(=O)=O, CS(=O)(=O)C[N]C(=O)OCS(C)(=O)=O + [H], 4.813
bromo: CS(=O)(=O)COC(=O)NCBr, CS(=O)(=O)COC(=O)[N]CBr + [H], 4.814
fluoro: CS(=O)(=O)COC(=O)NCF, CS(=O)(=O)COC(=O)[N]CF + [H], 4.831
chloro: CS(=O)(=O)COC(=O)NCCl, CS(=O)(=O)COC(=O)[N]CCl + [H], 4.839
nitro: CS(=O)(=O)COC(=O)NC[N+](=O)[O-], CS(=O)(=O)COC(=O)[N]C[N+](=O)[O-] + [H], 4.927

H: c1ccc(C2CC2)nc1, [c]1ccc(C2CC2)nc1 + [H], 4.856
carbamoyl: NC(=O)c1ccnc(C2CC2)c1, NC(=O)c1[c]cnc(C2CC2)c1 + [H], 4.858
dimethylamino: CN(C)c1ccnc(C2CC2)c1, CN(C)c1[c]cnc(C2CC2)c1 + [H], 4.880
acetyl: CC(=O)c1ccnc(C2CC2)c1, CC(=O)c1[c]cnc(C2CC2)c1 + [H], 4.902
cyclopropyl: c1cc(C2CC2)cc(C2CC2)n1, [c]1cnc(C2CC2)cc1C1CC1 + [H], 4.909
methylthio: CSc1ccnc(C2CC2)c1, CSc1[c]cnc(C2CC2)c1 + [H], 4.916
phenyl: c1ccc(-c2ccnc(C3CC3)c2)cc1, [c]1cnc(C2CC2)cc1-c1ccccc1 + [H], 4.928
aminomethyl: NCc1ccnc(C2CC2)c1, NCc1[c]cnc(C2CC2)c1 + [H], 4.931
benzyl: c1ccc(Cc2ccnc(C3CC3)c2)cc1, [c]1cnc(C2CC2)cc1Cc1ccccc1 + [H], 4.932
acetamido: CC(=O)Nc1ccnc(C2CC2)c1, CC(=O)Nc1[c]cnc(C2CC2)c1 + [H], 4.944
amino: Nc1ccnc(C2CC2)c1, Nc1[c]cnc(C2CC2)c1 + [H], 4.959
methoxycarbonyl: COC(=O)c1ccnc(C2CC2)c1, COC(=O)c1[c]cnc(C2CC2)c1 + [H], 4.981
ethynyl: C#Cc1ccnc(C2CC2)c1, C#Cc1[c]cnc(C2CC2)c1 + [H], 4.985
methylsulfonyl: CS(=O)(=O)c1ccnc(C2CC2)c1, CS(=O)(=O)c1[c]cnc(C2CC2)c1 + [H], 5.004
methoxy: COc1ccnc(C2CC2)c1, COc1[c]cnc(C2CC2)c1 + [H], 5.004
chloro: Clc1ccnc(C2CC2)c1, Clc1[c]cnc(C2CC2)c1 + [H], 5.013
cyano: N#Cc1ccnc(C2CC2)c1, N#Cc1[c]cnc(C2CC2)c1 + [H], 5.014
acetoxy: CC(=O)Oc1ccnc(C2CC2)c1, CC(=O)Oc1[c]cnc(C2CC2)c1 + [H], 5.020
hydroxy: Oc1ccnc(C2CC2)c1, Oc1[c]cnc(C2CC2)c1 + [H], 5.029
carboxy: O=C(O)c1ccnc(C2CC2)c1, O=C(O)c1[c]cnc(C2CC2)c1 + [H], 5.034